Calculated enthalpies of isomers (gas phase, 298.15 K, machine-learned potential, ±1.1 kJ/mol)

C4H11BN2O3:

isomer: ΔH relative to the lowest isomer listed (kJ/mol)
ON[C@@H]1CN[C@H](B(O)O)C1: 8
ON[C@@H]1CN[C@@H](B(O)O)C1: 0

C9H13N3O4:

COC(=O)c1nonc1[C@@H](O)[C@H]1CCCN1: 3
COC(=O)c1nonc1[C@@H](O)[C@@H]1CCCN1: 0

C8H13N9O4S2:

NS(=O)(=O)c1cnn([C@@H](N[C@H]2Cc3[nH]cnc3N2)S(N)(=O)=O)n1: 1
NS(=O)(=O)c1cnn([C@@H](N[C@@H]2Cc3[nH]cnc3N2)S(N)(=O)=O)n1: 0

C13H13F3O:

COC/C=C\C=C/c1ccc(C(F)(F)F)cc1: 18
COC/C=C/C=C\c1ccc(C(F)(F)F)cc1: 9
COC/C=C\C=C\c1ccc(C(F)(F)F)cc1: 7
COC/C=C/C=C/c1ccc(C(F)(F)F)cc1: 0

C12H14O:

C/C=C\C(=O)CCc1ccccc1: 9
C/C=C/C(=O)CCc1ccccc1: 0

C11H13F2N5O3:

C#CN(C(=O)Nc1conn1)[C@@H]1CNC[C@H](F)[C@]1(F)OC: 12
C#CN(C(=O)Nc1conn1)[C@@H]1CNC[C@@H](F)[C@]1(F)OC: 6
C#CN(C(=O)Nc1conn1)[C@@H]1CNC[C@H](F)[C@@]1(F)OC: 6
C#CN(C(=O)Nc1conn1)[C@@H]1CNC[C@@H](F)[C@@]1(F)OC: 0

C6H11NO3S:

CS(=O)(=O)[C@@H]1C[C@H](C=O)CN1: 3
CS(=O)(=O)[C@@H]1C[C@@H](C=O)CN1: 0

C13H23N3O4:

C=C[C@@H](C)O[C@@]12CCO[C@@]1(C(C)=O)NC[C@@H](NN)[C@@H]2O: 48
C=C[C@@H](C)O[C@@]12CCO[C@@]1(C(C)=O)NC[C@@H](NN)[C@H]2O: 48
C=C[C@@H](C)O[C@]12CCO[C@@]1(C(C)=O)NC[C@H](NN)[C@@H]2O: 3
C=C[C@@H](C)O[C@@]12CCO[C@]1(C(C)=O)NC[C@H](NN)[C@@H]2O: 0